Enthalpies of isomers, calculated (isolated molecules, 298.15 K)

C16H23N5O2S (±1.4 kJ/mol)

isomer	relative enthalpy (kJ/mol)
COC(=O)c1ncc(/N=C/[C@H]2C[C@H]3CCS[C@H]3N2C(C)(C)C)nn1	0
COC(=O)c1ncc(/N=C/[C@H]2C[C@@H]3CCS[C@@H]3N2C(C)(C)C)nn1	1
COC(=O)c1ncc(/N=C\[C@H]2C[C@H]3CCS[C@H]3N2C(C)(C)C)nn1	3
COC(=O)c1ncc(/N=C/[C@H]2C[C@@H]3CCS[C@H]3N2C(C)(C)C)nn1	39

C7H9F (±0.8 kJ/mol)

isomer	relative enthalpy (kJ/mol)
CC#C/C=C(\C)CF	0
CC#C/C=C(/C)CF	2

C5H3F3N2O (±2 kJ/mol)

isomer	relative enthalpy (kJ/mol)
Oc1nccc(C(F)(F)F)n1	0
Oc1ccnc(C(F)(F)F)n1	3
Oc1ncncc1C(F)(F)F	3
Oc1cncnc1C(F)(F)F	52
Oc1ccc(C(F)(F)F)nn1	102

C6H9NO3 (±0.8 kJ/mol)

isomer	relative enthalpy (kJ/mol)
NCCC(=O)/C=C/C(=O)O	0
NCCC(=O)/C=C\C(=O)O	12

C13H27NSSi (±1.1 kJ/mol)

isomer	relative enthalpy (kJ/mol)
C[C@H]([C@H]1CCNC1)[C@]1([Si](C)(C)C)CCSC1	0
C[C@H]([C@@H]1CCNC1)[C@]1([Si](C)(C)C)CCSC1	2
C[C@H]([C@@H]1CCNC1)[C@@]1([Si](C)(C)C)CCSC1	5
C[C@H]([C@H]1CCNC1)[C@@]1([Si](C)(C)C)CCSC1	5

C18H30N2O2 (±4 kJ/mol)

isomer	relative enthalpy (kJ/mol)
C=C[C@H]1C[C@H]2[C@H](N(C)C)C[C@@H]3CCCCO[C@@]32C[C@H]1C(N)=O	0
CC(C)(C)[C@H]1CN[C@H]2[C@H]1O[C@H]1CC[C@@]21/N=C/[C@@H]1CCCCO1	180